Bond strengths, calculated (gas phase, 298.15 K, ±2 kJ/mol)

CC(=O)CC=Cc1cccc(C#N)c1:

bond: radicals formed; bond dissociation enthalpy (kJ/mol)
C-C: CC(=O)CC=Cc1c[c]ccc1 + [C]#N; 560
C-C: [CH]=CCC(C)=O + N#Cc1c[c]ccc1; 492
C-H: CC(=O)CC=Cc1cc[c]c(C#N)c1 + [H]; 481
C-H: CC(=O)CC=Cc1[c]c(C#N)ccc1 + [H]; 480
C-H: CC(=O)CC=Cc1c[c]cc(C#N)c1 + [H]; 474
C-H: CC(=O)CC=Cc1[c]ccc(C#N)c1 + [H]; 472
C-H: CC(=O)C[C]=Cc1cccc(C#N)c1 + [H]; 455
C-H: CC(=O)CC=[C]c1cccc(C#N)c1 + [H]; 441
C-H: [CH2]C(=O)CC=Cc1cccc(C#N)c1 + [H]; 404
C-C: [CH2]C(C)=O + [CH]=Cc1cccc(C#N)c1; 399
C-C: [CH3] + N#Cc1cccc(C=CC[C]=O)c1; 355
C-H: CC(=O)[CH]C=Cc1cccc(C#N)c1 + [H]; 324
C-C: C[C]=O + [CH2]C=Cc1cccc(C#N)c1; 269

CC(=O)CC=Cc1cccc(C(N)=O)c1:

C-C: [CH]=CCC(C)=O + NC(=O)c1c[c]ccc1; 499
C-H: CC(=O)CC=Cc1cc[c]c(C(N)=O)c1 + [H]; 474
C-H: CC(=O)CC=Cc1[c]ccc(C(N)=O)c1 + [H]; 473
C-H: CC(=O)CC=Cc1c[c]cc(C(N)=O)c1 + [H]; 472
N-H: CC(=O)CC=Cc1cccc(C([NH])=O)c1 + [H]; 471
C-H: CC(=O)CC=Cc1[c]c(C(N)=O)ccc1 + [H]; 458
C-H: CC(=O)C[C]=Cc1cccc(C(N)=O)c1 + [H]; 454
C-H: CC(=O)CC=[C]c1cccc(C(N)=O)c1 + [H]; 442
C-C: CC(=O)CC=Cc1c[c]ccc1 + N[C]=O; 430
C-N: CC(=O)CC=Cc1cccc([C]=O)c1 + [NH2]; 419
C-C: [CH2]C(C)=O + [CH]=Cc1cccc(C(N)=O)c1; 407
C-H: [CH2]C(=O)CC=Cc1cccc(C(N)=O)c1 + [H]; 403
C-C: [CH3] + NC(=O)c1cccc(C=CC[C]=O)c1; 363
C-H: CC(=O)[CH]C=Cc1cccc(C(N)=O)c1 + [H]; 329
C-C: C[C]=O + [CH2]C=Cc1cccc(C(N)=O)c1; 278